Conformers, computed (gas phase, atoms numbered as in the SMILES, hydrogens last, from a machine-learned potential, ±0.1 kcal/mol):

COC(=O)C(=O)CCC(C)=O:

conformer,shape,energy above the lowest (kcal/mol)
1,C1-O2-C3-O4 -1°; O2-C3-C5-O6 9°; C3-C5-C7-C8 172°; C5-C7-C8-C9 -66°; C7-C8-C9-C10 164°,0.00
2,C1-O2-C3-O4 -1°; O2-C3-C5-O6 16°; C3-C5-C7-C8 140°; C5-C7-C8-C9 -63°; C7-C8-C9-C10 -175°,0.18
3,C1-O2-C3-O4 -2°; O2-C3-C5-O6 22°; C3-C5-C7-C8 40°; C5-C7-C8-C9 45°; C7-C8-C9-C10 164°,1.24
4,C1-O2-C3-O4 0°; O2-C3-C5-O6 1°; C3-C5-C7-C8 -180°; C5-C7-C8-C9 179°; C7-C8-C9-C10 180°,1.42
5,C1-O2-C3-O4 0°; O2-C3-C5-O6 -10°; C3-C5-C7-C8 176°; C5-C7-C8-C9 172°; C7-C8-C9-C10 171°,1.47

COC(=O)C(=O)CN:

conformer,shape,energy above the lowest (kcal/mol)
1,C1-O2-C3-O4 0°; O2-C3-C5-O6 0°; C3-C5-C7-N8 180°; C5-C7-N8-H14 58°,0.00
2,C1-O2-C3-O4 0°; O2-C3-C5-O6 3°; C3-C5-C7-N8 170°; C5-C7-N8-H14 33°,0.73
3,C1-O2-C3-O4 0°; O2-C3-C5-O6 -30°; C3-C5-C7-N8 -45°; C5-C7-N8-H14 -161°,1.43
4,C1-O2-C3-O4 -2°; O2-C3-C5-O6 -103°; C3-C5-C7-N8 178°; C5-C7-N8-H14 57°,1.93

COC(=O)C(=O)CP(C)C:

conformer,shape,energy above the lowest (kcal/mol)
1,C1-O2-C3-O4 0°; O2-C3-C5-O6 16°; C3-C5-C7-P8 92°; C5-C7-P8-C9 58°,0.00
2,C1-O2-C3-O4 1°; O2-C3-C5-O6 -24°; C3-C5-C7-P8 -82°; C5-C7-P8-C9 -79°,1.01
3,C1-O2-C3-O4 0°; O2-C3-C5-O6 -9°; C3-C5-C7-P8 -97°; C5-C7-P8-C9 67°,2.11
4,C1-O2-C3-O4 1°; O2-C3-C5-O6 -156°; C3-C5-C7-P8 74°; C5-C7-P8-C9 76°,2.34
5,C1-O2-C3-O4 0°; O2-C3-C5-O6 -3°; C3-C5-C7-P8 164°; C5-C7-P8-C9 75°,2.62